**Heats of reaction (computed, isolated molecules, 298.15 K, ±0.03 eV)**

| reaction | type | heat of reaction (eV) |
| --- | --- | --- |
| CC#CCOC(=O)OCC=O + C = C=O + CC#CCOC(=O)OCC | exchange of groups with methane | 0.302 |
| CC#CCOC(=O)OCC=O + O = CC#CCO + O=CCOC(=O)O | hydrolysis of the C(=O)-O bond | 0.144 |
| CC#CCOC(=O)OCC=O + CO = CC#CCOC(=O)OCC(O)OC | addition of methanol to the carbonyl group | -0.646 |
| CC#CCOC(=O)OCC=O + [H][H] = CC=CCOC(=O)OCC=O | hydrogenation of the C#C bond to C=C | -1.791 |